Distorted molecules: computed positions (bohr), displacements from the relaxed shape (bohr), forces (hartree/bohr, ±0.00018) and work on the way back, half of force times distance (hartree); atoms in the order of the SMILES, hydrogens last

# N#CC/C=C/C=C\C=C/c1ccc(C#N)cc1

atom x y z dx dy dz Fx Fy Fz work
N1 8.944 -6.328 1.451 0.055 0.021 -0.027 -0.0039 -0.0130 -0.0077 0.0001
C2 9.118 -4.569 2.712 -0.052 -0.002 0.005 0.0120 0.0254 0.0109 0.0003
C3 9.486 -2.251 4.268 0.029 0.037 0.027 -0.0133 -0.0283 -0.0089 0.0008
C4 7.247 -0.595 4.183 0.040 -0.035 0.086 -0.0489 0.0081 -0.0303 0.0024
C5 5.117 -1.001 2.720 -0.005 0.002 -0.010 0.0241 0.0129 0.0245 0.0002
C6 2.956 0.746 2.656 -0.047 0.016 -0.013 0.0306 0.0053 0.0135 0.0008
C7 0.817 0.436 1.342 -0.014 0.047 -0.030 0.0048 -0.0159 -0.0013 0.0004
C8 0.255 -1.850 -0.086 0.050 -0.011 0.008 -0.0423 0.0294 -0.0121 0.0013
C9 -1.876 -2.099 -1.546 -0.032 0.039 0.034 0.0330 -0.0091 0.0061 0.0006
C10 -3.754 -0.221 -2.270 0.015 0.020 -0.068 0.0171 -0.0016 0.0173 0.0005
C11 -6.212 -1.014 -2.439 0.080 -0.009 -0.015 -0.0444 -0.0067 -0.0045 0.0017
C12 -8.155 0.712 -2.993 0.024 0.004 0.024 -0.0081 -0.0090 -0.0036 0.0002
C13 -7.610 3.254 -3.412 -0.051 0.016 0.027 0.0347 -0.0069 0.0030 0.0009
C14 -9.470 5.053 -4.034 0.027 0.032 0.037 -0.0240 0.0125 -0.0063 0.0002
N15 -11.053 6.486 -4.555 0.012 0.025 0.027 0.0082 -0.0052 0.0026 0.0000
C16 -5.059 4.046 -3.295 -0.014 0.024 -0.013 0.0042 -0.0268 0.0127 0.0004
C17 -3.153 2.319 -2.631 0.020 0.027 0.043 -0.0224 0.0085 -0.0154 0.0004
H18 9.780 -2.935 6.161 -0.011 -0.072 -0.034 0.0054 0.0009 0.0107 0.0002
H19 11.135 -1.253 3.654 -0.025 0.049 0.030 0.0120 0.0028 -0.0039 0.0001
H20 7.355 1.153 5.216 0.001 0.001 0.006 0.0014 0.0030 0.0060 0.0000
H21 5.086 -2.692 1.593 0.068 0.025 -0.027 -0.0030 -0.0041 -0.0032 0.0001
H22 3.235 2.488 3.756 0.028 0.039 -0.011 -0.0039 -0.0084 -0.0047 0.0002
H23 -0.568 1.901 1.520 0.017 0.044 0.027 -0.0076 0.0028 -0.0038 0.0001
H24 1.416 -3.459 0.120 -0.018 0.003 0.020 0.0113 -0.0131 0.0025 0.0001
H25 -2.126 -3.958 -2.343 0.030 0.035 0.046 -0.0049 -0.0035 -0.0021 0.0002
H26 -6.766 -3.006 -2.091 0.006 -0.039 0.014 0.0086 0.0159 -0.0038 0.0003
H27 -10.125 0.095 -3.208 -0.001 -0.010 -0.046 0.0112 0.0008 0.0044 0.0001
H28 -4.559 5.949 -3.642 0.013 -0.022 0.015 0.0014 0.0169 -0.0037 0.0002
H29 -1.206 2.850 -2.608 0.018 -0.046 0.014 0.0065 0.0065 0.0009 0.0001

Sum of the work: 0.0130 hartree. Energy above the relaxed shape: 0.0132 hartree

# C=C(Cl)/C=C\Cl

atom x y z dx dy dz Fx Fy Fz work
C1 2.142 -0.204 -2.155 0.021 -0.194 0.054 0.0317 0.1655 -0.0476 0.0170
C2 0.648 -1.450 -0.827 -0.195 -0.042 -0.278 -0.0538 0.0058 0.1404 0.0144
Cl3 0.647 -4.536 -0.953 -0.325 0.157 -0.188 -0.0089 -0.0602 -0.0007 0.0032
C4 -0.556 -0.327 1.921 0.136 0.207 0.348 0.1919 -0.1527 -0.1847 0.0349
C5 -1.928 1.374 1.803 0.188 -0.168 0.079 -0.2068 0.2591 0.0133 0.0407
Cl6 -2.579 3.698 -0.395 -0.077 -0.059 0.227 0.0093 0.0024 -0.0238 0.0031
H7 3.204 -0.938 -3.590 -0.006 -0.053 0.104 0.0246 -0.0199 -0.0360 0.0014
H8 2.022 2.174 -2.146 -0.065 0.152 -0.077 0.0089 -0.0731 0.0064 0.0061
H9 -0.784 -1.574 3.138 -0.051 0.186 -0.070 -0.0053 -0.1128 0.1163 0.0144
H10 -3.265 2.015 3.214 -0.078 0.046 -0.189 0.0084 -0.0141 0.0164 0.0022

Sum of the work: 0.1375 hartree. Energy above the relaxed shape: 0.1377 hartree

# C/N=C\CC=O

atom x y z dx dy dz Fx Fy Fz work
C1 -1.183 -3.386 -1.569 0.000 0.000 0.000 0.0034 -0.0020 0.0038 0.0000
N2 -2.281 -2.132 0.620 0.000 0.000 0.000 -0.0030 0.0038 -0.0101 0.0000
C3 -1.299 -0.053 1.319 0.000 0.000 0.000 -0.0143 -0.0102 0.0413 0.0000
C4 0.984 1.170 0.485 0.076 -0.076 0.398 -0.0064 0.0166 -0.1272 0.0262
C5 1.656 3.704 1.311 0.000 0.000 0.000 0.0071 0.0024 0.0326 0.0000
O6 0.654 4.587 3.157 0.000 0.000 0.000 -0.0037 0.0168 0.0035 0.0000
H7 -2.229 -5.107 -1.950 0.000 0.000 0.000 -0.0002 -0.0002 -0.0001 0.0000
H8 0.792 -3.891 -1.235 0.000 0.000 0.000 0.0006 -0.0002 -0.0009 0.0000
H9 -1.255 -2.190 -3.250 0.000 0.000 0.000 -0.0002 0.0013 0.0003 0.0000
H10 -2.111 0.882 2.953 0.000 0.000 0.000 -0.0080 -0.0011 -0.0001 0.0000
H11 2.576 0.020 0.078 0.000 0.000 0.000 0.0177 -0.0148 0.0058 0.0000
H12 0.528 1.622 -1.912 0.000 0.000 0.000 0.0109 -0.0099 0.0562 0.0000
H13 3.243 4.698 0.392 0.000 0.000 0.000 -0.0040 -0.0024 -0.0050 0.0000

Sum of the work: 0.0262 hartree. Energy above the relaxed shape: 0.0312 hartree